**Enthalpies of homolysis, computed (isolated molecules, 298.15 K, machine-learned potential, ±0.02 eV)**

**NCc1c[nH]c(S)n1**

bond: radicals formed | enthalpy of homolysis (eV)
C-N: amino radical, [NH2] + [CH2]c1c[nH]c(S)n1 | 3.231
S-H: NCc1c[nH]c([S])n1 + hydrogen atom, [H] | 3.251
C-H: N[CH]c1c[nH]c(S)n1 + hydrogen atom, [H] | 3.542
N-H: NCC1=C[N]C(S)=N1 + hydrogen atom, [H] | 3.719
C-S: NCc1c[nH][c]n1 + sulfanyl radical, [SH] | 3.963
N-H: [NH]Cc1c[nH]c(S)n1 + hydrogen atom, [H] | 4.350
C-C: [CH2]N + Sc1n[c]c[nH]1 | 4.445
C-H: NCc1[c][nH]c(S)n1 + hydrogen atom, [H] | 5.207

**NCc1nc(F)c[nH]1**

C-N: amino radical, [NH2] + [CH2]c1nc(F)c[nH]1 | 3.227
C-H: N[CH]c1nc(F)c[nH]1 + hydrogen atom, [H] | 3.526
N-H: NCC1=NC(F)=C[N]1 + hydrogen atom, [H] | 3.972
N-H: [NH]Cc1nc(F)c[nH]1 + hydrogen atom, [H] | 4.333
C-C: [CH2]N + Fc1c[nH][c]n1 | 4.552
C-H: NCc1nc(F)[c][nH]1 + hydrogen atom, [H] | 5.299
C-F: NCc1n[c]c[nH]1 + fluorine atom, [F] | 5.626

**NCc1nc(N)c[nH]1**

C-N: amino radical, [NH2] + [CH2]c1nc(N)c[nH]1 | 3.156
C-H: N[CH]c1nc(N)c[nH]1 + hydrogen atom, [H] | 3.505
N-H: NCC1=NC(N)=C[N]1 + hydrogen atom, [H] | 3.557
N-H: [NH]c1c[nH]c(CN)n1 + hydrogen atom, [H] | 3.702
N-H: [NH]Cc1nc(N)c[nH]1 + hydrogen atom, [H] | 4.325
C-C: [CH2]N + Nc1c[nH][c]n1 | 4.502
C-N: NCc1n[c]c[nH]1 + amino radical, [NH2] | 4.682
C-H: NCc1nc(N)[c][nH]1 + hydrogen atom, [H] | 4.851

**NCc1nc(S)c[nH]1**

C-N: amino radical, [NH2] + [CH2]c1nc(S)c[nH]1 | 3.241
S-H: NCc1nc([S])c[nH]1 + hydrogen atom, [H] | 3.344
C-H: N[CH]c1nc(S)c[nH]1 + hydrogen atom, [H] | 3.661
N-H: NCC1=NC(S)=C[N]1 + hydrogen atom, [H] | 3.828
C-S: NCc1n[c]c[nH]1 + sulfanyl radical, [SH] | 4.010
N-H: [NH]Cc1nc(S)c[nH]1 + hydrogen atom, [H] | 4.331
C-C: [CH2]N + Sc1c[nH][c]n1 | 4.503
C-H: NCc1nc(S)[c][nH]1 + hydrogen atom, [H] | 5.181

**Nc1c[nH]c(Cl)n1**

N-H: NC1=C[N]C(Cl)=N1 + hydrogen atom, [H] | 3.427
N-H: [NH]c1c[nH]c(Cl)n1 + hydrogen atom, [H] | 3.743
C-Cl: Nc1c[nH][c]n1 + chlorine atom, [Cl] | 4.311
C-N: amino radical, [NH2] + Clc1n[c]c[nH]1 | 4.721
C-H: Nc1[c][nH]c(Cl)n1 + hydrogen atom, [H] | 4.810

**Nc1c[nH]c(S)n1**

S-H: Nc1c[nH]c([S])n1 + hydrogen atom, [H] | 3.091
N-H: NC1=C[N]C(S)=N1 + hydrogen atom, [H] | 3.309
N-H: [NH]c1c[nH]c(S)n1 + hydrogen atom, [H] | 3.716
C-S: Nc1c[nH][c]n1 + sulfanyl radical, [SH] | 3.996
C-N: amino radical, [NH2] + Sc1n[c]c[nH]1 | 4.720
C-H: Nc1[c][nH]c(S)n1 + hydrogen atom, [H] | 4.754

**Nc1c[nH]cn1**

N-H: NC1=C[N]C=N1 + hydrogen atom, [H] | 3.561
N-H: [NH]c1c[nH]cn1 + hydrogen atom, [H] | 3.760
C-N: amino radical, [NH2] + [c]1c[nH]cn1 | 4.692
C-H: Nc1[c][nH]cn1 + hydrogen atom, [H] | 4.877
C-H: Nc1c[nH][c]n1 + hydrogen atom, [H] | 5.083

**Nc1nc(C=O)c[nH]1**

N-H: NC1=NC(C=O)=C[N]1 + hydrogen atom, [H] | 3.533
N-H: [NH]c1nc(C=O)c[nH]1 + hydrogen atom, [H] | 3.721
C-H: Nc1nc([C]=O)c[nH]1 + hydrogen atom, [H] | 3.977
C-C: Nc1n[c]c[nH]1 + formyl radical, [CH]=O | 4.593
C-N: amino radical, [NH2] + O=Cc1c[nH][c]n1 | 4.806
C-H: Nc1nc(C=O)[c][nH]1 + hydrogen atom, [H] | 5.271